# Calculated conformers (isolated molecules, atoms numbered as in the SMILES, hydrogens last, ±0.1 kcal/mol)

## CC(=O)[C@]12CCCCOC[C@H]1OC[C@H](OCc1nnn[nH]1)[C@H]2CN

{"conformer": "1", "shape": "C1-C2-C4-C5 158°; C13-C14-O15-C16 89°; C14-O15-C16-C17 144°; O15-C16-C17-N18 164°; C14-C22-C23-N24 -90°; C2 on C4 equatorial; C5 on C4 axial; C10 on C11 equatorial; O15 on C14 equatorial; C23 on C22 equatorial; hydrogen bond N21-H···N24 1.87 Å", "delta_e_kcal_per_mol": 0.00}
{"conformer": "2", "shape": "C1-C2-C4-C5 157°; C13-C14-O15-C16 90°; C14-O15-C16-C17 81°; O15-C16-C17-N18 -154°; C14-C22-C23-N24 -76°; C2 on C4 equatorial; C5 on C4 axial; C10 on C11 equatorial; O15 on C14 equatorial; C23 on C22 equatorial; hydrogen bond N21-H···N24 1.83 Å", "delta_e_kcal_per_mol": 3.90}
{"conformer": "3", "shape": "C1-C2-C4-C5 116°; C13-C14-O15-C16 156°; C14-O15-C16-C17 167°; O15-C16-C17-N18 111°; C14-C22-C23-N24 -132°; C2 on C4 axial; C5 on C4 equatorial; C10 on C11 axial; O15 on C14 axial; C23 on C22 axial; hydrogen bond N21-H···O3 1.91 Å", "delta_e_kcal_per_mol": 6.72}
{"conformer": "4", "shape": "C1-C2-C4-C5 -66°; C13-C14-O15-C16 44°; C14-O15-C16-C17 -175°; O15-C16-C17-N18 -126°; C14-C22-C23-N24 -146°; C2 on C4 axial; C5 on C4 equatorial; C10 on C11 axial; O15 on C14 axial; C23 on C22 axial; hydrogen bond N21-H···O3 1.91 Å", "delta_e_kcal_per_mol": 7.31}
{"conformer": "5", "shape": "C1-C2-C4-C5 15°; C13-C14-O15-C16 -63°; C14-O15-C16-C17 -163°; O15-C16-C17-N18 -180°; C14-C22-C23-N24 173°; C2 on C4 equatorial; C5 on C4 axial; C10 on C11 equatorial; O15 on C14 equatorial; C23 on C22 equatorial", "delta_e_kcal_per_mol": 7.48}

## CC(=O)[C@]12CCCCOC[C@H]1OC[C@H](OCc1nnn[nH]1)[C@@H]2CN

{"conformer": "1", "shape": "C1-C2-C4-C5 -53°; C13-C14-O15-C16 136°; C14-O15-C16-C17 71°; O15-C16-C17-N18 -145°; C14-C22-C23-N24 69°; C2 on C4 equatorial; C5 on C4 axial; C10 on C11 equatorial; O15 on C14 equatorial; C23 on C22 axial; hydrogen bond N21-H···N24 1.87 Å; hydrogen bond N24-H···O15 2.24 Å", "delta_e_kcal_per_mol": 0.00}
{"conformer": "2", "shape": "C1-C2-C4-C5 -58°; C13-C14-O15-C16 63°; C14-O15-C16-C17 -93°; O15-C16-C17-N18 164°; C14-C22-C23-N24 61°; C2 on C4 axial; C5 on C4 equatorial; C10 on C11 axial; O15 on C14 axial; C23 on C22 equatorial; hydrogen bond N21-H···O3 1.95 Å", "delta_e_kcal_per_mol": 5.09}
{"conformer": "3", "shape": "C1-C2-C4-C5 -73°; C13-C14-O15-C16 75°; C14-O15-C16-C17 83°; O15-C16-C17-N18 163°; C14-C22-C23-N24 56°; C2 on C4 axial; C5 on C4 equatorial; C10 on C11 axial; O15 on C14 axial; C23 on C22 equatorial; hydrogen bond N21-H···N24 1.85 Å", "delta_e_kcal_per_mol": 5.10}
{"conformer": "4", "shape": "C1-C2-C4-C5 -58°; C13-C14-O15-C16 162°; C14-O15-C16-C17 -70°; O15-C16-C17-N18 140°; C14-C22-C23-N24 81°; C2 on C4 equatorial; C5 on C4 axial; C10 on C11 equatorial; O15 on C14 equatorial; C23 on C22 axial", "delta_e_kcal_per_mol": 6.10}
{"conformer": "5", "shape": "C1-C2-C4-C5 117°; C13-C14-O15-C16 124°; C14-O15-C16-C17 162°; O15-C16-C17-N18 143°; C14-C22-C23-N24 174°; C2 on C4 axial; C5 on C4 equatorial; C10 on C11 axial; O15 on C14 axial; C23 on C22 equatorial; hydrogen bond N21-H···O3 1.92 Å", "delta_e_kcal_per_mol": 8.26}

## CC(=O)[C@]12CCCCOC[C@@H]1OC[C@H](OCc1nnn[nH]1)[C@H]2CN

{"conformer": "1", "shape": "C1-C2-C4-C5 -58°; C13-C14-O15-C16 46°; C14-O15-C16-C17 -177°; O15-C16-C17-N18 -127°; C14-C22-C23-N24 -51°; C2 on C4 axial; C5 on C4 equatorial; C10 on C11 equatorial; O15 on C14 axial; C23 on C22 axial; hydrogen bond N21-H···O3 1.89 Å", "delta_e_kcal_per_mol": 0.00}
{"conformer": "2", "shape": "C1-C2-C4-C5 -57°; C13-C14-O15-C16 39°; C14-O15-C16-C17 -176°; O15-C16-C17-N18 -123°; C14-C22-C23-N24 68°; C2 on C4 axial; C5 on C4 equatorial; C10 on C11 equatorial; O15 on C14 axial; C23 on C22 axial; hydrogen bond N21-H···O3 1.90 Å", "delta_e_kcal_per_mol": 1.89}
{"conformer": "3", "shape": "C1-C2-C4-C5 -54°; C13-C14-O15-C16 43°; C14-O15-C16-C17 -178°; O15-C16-C17-N18 -127°; C14-C22-C23-N24 -137°; C2 on C4 axial; C5 on C4 equatorial; C10 on C11 equatorial; O15 on C14 axial; C23 on C22 axial; hydrogen bond N21-H···O3 1.88 Å", "delta_e_kcal_per_mol": 3.51}
{"conformer": "4", "shape": "C1-C2-C4-C5 128°; C13-C14-O15-C16 167°; C14-O15-C16-C17 -164°; O15-C16-C17-N18 171°; C14-C22-C23-N24 -138°; C2 on C4 axial; C5 on C4 equatorial; C10 on C11 equatorial; O15 on C14 axial; C23 on C22 axial", "delta_e_kcal_per_mol": 4.15}
{"conformer": "5", "shape": "C1-C2-C4-C5 -41°; C13-C14-O15-C16 42°; C14-O15-C16-C17 -175°; O15-C16-C17-N18 -131°; C14-C22-C23-N24 68°; C2 on C4 axial; C5 on C4 equatorial; C10 on C11 equatorial; O15 on C14 axial; C23 on C22 axial; hydrogen bond N21-H···O3 1.87 Å", "delta_e_kcal_per_mol": 6.04}

## CC(=O)[C@]12CCCN[C@H]1CCSC2

{"conformer": "1", "shape": "C1-C2-C4-C5 -81°; C2 on C4 equatorial; C13 on C4 axial; C10 on C9 equatorial; C2 on C4 axial; C5 on C4 equatorial; N8 on C9 axial", "delta_e_kcal_per_mol": 0.00}
{"conformer": "2", "shape": "C1-C2-C4-C5 86°; C2 on C4 equatorial; C13 on C4 axial; C10 on C9 equatorial; C2 on C4 axial; C5 on C4 equatorial; N8 on C9 axial", "delta_e_kcal_per_mol": 1.84}
{"conformer": "3", "shape": "C1-C2-C4-C5 -80°", "delta_e_kcal_per_mol": 4.33}
{"conformer": "4", "shape": "C1-C2-C4-C5 155°", "delta_e_kcal_per_mol": 4.81}
{"conformer": "5", "shape": "C1-C2-C4-C5 -75°", "delta_e_kcal_per_mol": 5.83}

## CC(=O)[C@]12CCNCC[C@]1(Cl)COCN2

{"conformer": "1", "shape": "C1-C2-C4-C5 -56°; C2 on C4 axial; C5 on C4 equatorial; C9 on C10 equatorial; Cl11 on C10 axial", "delta_e_kcal_per_mol": 0.00}
{"conformer": "2", "shape": "C1-C2-C4-C5 -81°", "delta_e_kcal_per_mol": 1.58}
{"conformer": "3", "shape": "C1-C2-C4-C5 -85°", "delta_e_kcal_per_mol": 4.08}
{"conformer": "4", "shape": "C1-C2-C4-C5 107°; hydrogen bond N15-H···O3 2.14 Å", "delta_e_kcal_per_mol": 5.73}
{"conformer": "5", "shape": "C1-C2-C4-C5 -84°", "delta_e_kcal_per_mol": 5.77}

## CC(=O)[C@]12CCNCC[C@@]1(Cl)COCN2

{"conformer": "1", "shape": "C1-C2-C4-C5 21°; C2 on C4 axial; C5 on C4 equatorial; C9 on C10 axial; Cl11 on C10 equatorial", "delta_e_kcal_per_mol": 0.00}
{"conformer": "2", "shape": "C1-C2-C4-C5 -65°; C2 on C4 axial; C5 on C4 equatorial; C9 on C10 axial; Cl11 on C10 equatorial", "delta_e_kcal_per_mol": 0.22}
{"conformer": "3", "shape": "C1-C2-C4-C5 -48°; C2 on C4 axial; C5 on C4 equatorial; C9 on C10 axial; Cl11 on C10 equatorial", "delta_e_kcal_per_mol": 1.41}
{"conformer": "4", "shape": "C1-C2-C4-C5 18°; C2 on C4 axial; C5 on C4 equatorial; C9 on C10 axial; Cl11 on C10 equatorial", "delta_e_kcal_per_mol": 1.78}
{"conformer": "5", "shape": "C1-C2-C4-C5 25°; C2 on C4 axial; C5 on C4 equatorial; C9 on C10 axial; Cl11 on C10 equatorial", "delta_e_kcal_per_mol": 2.88}